Computed proton affinities (gas phase, 298.15 K, ±0.5 kcal/mol)

C[Si](C)(C)C1CCNCN1

ion formed	atom	proton affinity (kcal/mol)
C[Si](C)(C)C1CCNC[NH2+]1	N	232.9
C[Si](C)(C)C1CC[NH2+]CN1	N	230.4

CC(=O)NCC(F)F

ion formed	atom	proton affinity (kcal/mol)
CC(=[OH+])NCC(F)F	O	208.3

NCc1nnc(NO)c(N)n1

ion formed	atom	proton affinity (kcal/mol)
NCc1nc(N)c(NO)n[nH+]1	N	238.0
Nc1nc(C[NH3+])nnc1NO	N	229.2
NCc1nnc(NO)c(N)[nH+]1	N	223.1
NCc1n[nH+]c(NO)c(N)n1	N	222.9
NCc1nnc(NO)c([NH3+])n1	N	197.2
NCc1nnc([NH2+]O)c(N)n1	N	195.5